**Bond dissociation enthalpy by substituent, calculated (gas phase, 298.15 K, machine-learned potential, ±0.6 kcal/mol)**

{"substituent": "methoxycarbonyl", "molecule": "COC(=O)c1cccc(C(=O)NCC(N)=O)c1", "product": "COC(=O)c1[c]c(C(=O)NCC(N)=O)ccc1 + [H]", "bond_dissociation_enthalpy_kcal_per_mol": 112.9}
{"substituent": "cyano", "molecule": "N#Cc1cccc(C(=O)NCC(N)=O)c1", "product": "N#Cc1[c]c(C(=O)NCC(N)=O)ccc1 + [H]", "bond_dissociation_enthalpy_kcal_per_mol": 113.2}
{"substituent": "methoxy", "molecule": "COc1cccc(C(=O)NCC(N)=O)c1", "product": "COc1[c]c(C(=O)NCC(N)=O)ccc1 + [H]", "bond_dissociation_enthalpy_kcal_per_mol": 111.8}
{"substituent": "nitro", "molecule": "NC(=O)CNC(=O)c1cccc([N+](=O)[O-])c1", "product": "NC(=O)CNC(=O)c1[c]c([N+](=O)[O-])ccc1 + [H]", "bond_dissociation_enthalpy_kcal_per_mol": 113.7}
{"substituent": "hydroxy", "molecule": "NC(=O)CNC(=O)c1cccc(O)c1", "product": "NC(=O)CNC(=O)c1[c]c(O)ccc1 + [H]", "bond_dissociation_enthalpy_kcal_per_mol": 112.7}
{"substituent": "acetoxy", "molecule": "CC(=O)Oc1cccc(C(=O)NCC(N)=O)c1", "product": "CC(=O)Oc1[c]c(C(=O)NCC(N)=O)ccc1 + [H]", "bond_dissociation_enthalpy_kcal_per_mol": 110.6}
{"substituent": "formyl", "molecule": "NC(=O)CNC(=O)c1cccc(C=O)c1", "product": "NC(=O)CNC(=O)c1[c]c(C=O)ccc1 + [H]", "bond_dissociation_enthalpy_kcal_per_mol": 112.2}
{"substituent": "carbamoyl", "molecule": "NC(=O)CNC(=O)c1cccc(C(N)=O)c1", "product": "NC(=O)CNC(=O)c1[c]c(C(N)=O)ccc1 + [H]", "bond_dissociation_enthalpy_kcal_per_mol": 113.0}